A distorted molecule, calculated positions (Å), displacements from the relaxed shape (Å), forces (kJ/mol/Å, ±0.9) and work on the way back, half of force times distance (kJ/mol). Atoms in the order of the SMILES, hydrogens last

NCOC(=O)/C=C/c1ccc(F)cc1:

24
positions, displacements, forces, work
N -3.821 -2.401 2.415 -0.051 -0.050 0.109 -13.9 193.7 -288.7 20.2
C -2.493 -2.166 2.947 0.043 -0.054 -0.010 -427.3 608.8 -128.7 25.0
O -1.463 -1.788 2.170 -0.060 0.078 0.101 428.1 -242.9 -409.9 43.0
C -1.436 -0.690 1.332 -0.010 -0.015 -0.120 205.3 -166.2 346.9 20.6
O -2.202 0.111 1.676 0.110 -0.027 0.079 -363.9 428.8 -96.1 29.6
C -0.162 -0.432 0.614 0.079 0.069 0.024 -76.5 -327.8 25.3 14.0
C -0.014 0.693 -0.072 0.075 0.062 0.037 -594.5 -56.5 373.5 17.1
C 1.023 1.026 -0.796 0.000 0.054 0.198 620.2 99.4 -642.6 60.9
C 2.061 0.176 -1.175 -0.059 0.050 0.025 287.2 91.3 -197.6 8.7
C 3.213 0.511 -2.192 0.057 0.018 -0.149 -657.7 -303.6 674.4 71.7
C 3.061 1.709 -2.592 -0.026 -0.010 0.094 66.7 367.7 -400.2 21.5
F 4.079 1.919 -3.480 -0.011 -0.158 0.019 15.0 212.1 -64.5 17.5
C 1.920 2.608 -2.503 -0.105 0.024 0.009 368.7 -321.9 32.1 23.1
C 0.993 2.156 -1.672 -0.002 -0.043 -0.010 -205.5 147.9 204.8 4.0
H -4.099 -1.525 1.791 -0.018 0.008 -0.013 66.5 -209.8 189.8 2.7
H -3.706 -3.112 1.700 0.022 0.028 0.019 -31.1 -37.0 -0.7 0.9
H -2.645 -1.325 3.583 -0.016 -0.075 -0.029 -28.9 61.4 107.2 3.6
H -2.266 -2.912 3.494 -0.043 0.075 -0.021 207.3 -517.7 321.4 27.2
H 0.472 -1.350 0.594 0.004 -0.035 0.026 -8.9 120.0 -3.6 2.2
H -0.909 1.372 -0.002 -0.039 -0.004 0.005 105.2 -45.2 -7.2 2.0
H 2.219 -0.791 -0.837 0.049 0.037 -0.142 -31.1 -160.1 111.9 11.7
H 3.943 -0.193 -2.282 -0.064 -0.043 -0.076 182.7 -125.8 -67.1 0.6
H 2.000 3.533 -2.945 -0.011 0.002 0.085 -33.0 167.7 -99.4 3.9
H 0.195 2.853 -1.530 0.042 -0.008 -0.019 -80.7 15.7 19.1 1.9

Sum of the work: 433.6 kJ/mol. Energy above the relaxed shape: 432.5 kJ/mol